Geometry, calculated (isolated molecules, Å, at the energy minimum)

CN[C@@H]1CC[C@H](CC(=O)c2cccnn2)C1, C12H17N3O:

33
C12H17N3O
H 0.56 -4.43 0.25
C -1.82 0.31 0.73
C -1.38 1.65 -1.28
H -0.52 1.87 -1.92
N -0.10 2.69 0.51
H 2.87 -5.52 0.20
C -0.02 3.66 1.59
C -1.36 0.20 -0.74
H 4.78 -4.08 -0.55
H -1.88 3.53 -0.28
C 0.05 -1.87 -0.44
H -0.97 0.16 1.39
H -2.30 2.10 1.92
H 1.02 3.83 1.85
C 3.77 -3.69 -0.50
C 1.46 -3.91 -0.06
C 1.38 -2.57 -0.45
H -0.53 3.28 2.47
N 2.44 -1.86 -0.84
O -0.94 -2.49 -0.11
H -2.07 -0.41 -1.30
H -2.57 -0.43 0.98
H -2.28 1.82 -1.88
H 0.75 0.13 -0.29
N 3.64 -2.42 -0.87
C 0.01 -0.43 -0.87
H -3.36 1.83 0.54
H 0.38 -0.39 -1.90
C -1.44 2.55 -0.05
H -0.48 4.63 1.33
C 2.70 -4.49 -0.08
C -2.33 1.75 0.89
H 0.53 2.98 -0.24

Rotational constants (GHz): 1.131, 0.248, 0.223

C[P@@](C/C=C/Cl)[C@@](C)(COCN)c1cccc(Cl)c1CN, C15H23Cl2N2OP:

44
C15H23Cl2N2OP
C 0.07 0.35 0.64
H -0.21 -1.77 3.09
H -0.97 -3.64 0.77
N -0.72 3.03 -2.66
C -1.33 0.22 0.47
H 2.81 -1.70 -2.42
H -2.72 -1.06 -0.48
H -0.13 0.72 -2.13
C 0.06 3.02 -1.46
H 2.64 1.34 0.28
O 1.21 2.17 -1.56
H -2.34 1.22 3.58
H 1.57 -3.58 0.59
Cl -2.34 -2.82 3.11
C -0.77 -2.47 2.48
C 1.10 -0.00 -0.45
C -0.29 1.13 2.93
H 0.48 4.00 -1.24
H 3.37 -2.15 -0.80
H -1.30 -0.75 -1.45
C 2.54 0.29 -0.01
N -2.66 0.83 -1.51
C 0.88 0.81 -1.75
H 2.86 -0.34 0.82
P 0.91 -1.84 -0.90
H 1.61 0.92 2.02
C -1.66 0.99 2.78
H 2.54 -3.33 -1.82
C -2.01 -0.28 -0.78
H -0.76 3.93 -3.10
C 2.58 -2.28 -1.53
Cl -3.87 0.37 1.44
H 1.56 0.42 -2.51
H -1.64 2.64 -2.51
H -0.55 2.69 -0.61
H 3.21 0.13 -0.85
H 0.12 1.48 3.86
C 0.55 0.80 1.87
H 1.60 -2.05 1.46
H -3.07 0.46 -2.36
C -2.14 0.54 1.56
C 1.02 -2.65 0.77
H -3.44 1.18 -0.95
C -0.33 -2.97 1.34

Rotational constants (GHz): 0.301, 0.223, 0.165

C[P@@](C/C=C/Cl)[C@](C)(COCN)c1cccc(Cl)c1CN, C15H23Cl2N2OP:

44
C15H23Cl2N2OP
H 1.88 -0.12 -1.30
C 1.08 0.98 2.28
H 2.32 1.48 0.00
C 1.89 -2.24 -1.15
Cl -2.50 -3.56 -1.37
C -0.54 -1.84 2.42
H -1.04 0.55 -1.52
H -2.54 3.04 0.71
C 1.56 -0.96 -0.71
C -1.87 0.45 -0.83
H -3.42 -1.08 -0.38
C 1.49 2.83 -2.04
C 0.73 -3.14 0.71
H -2.63 1.18 -1.12
P -1.36 0.96 0.89
C 1.48 -3.35 -0.43
H 2.48 -2.36 -2.05
H 1.73 -4.35 -0.74
H 1.09 2.09 -3.88
H 1.16 2.70 0.51
O 0.77 1.84 -1.31
H -2.41 -1.68 1.66
H -0.88 -1.90 -1.89
H -1.03 3.28 1.58
H 0.82 0.23 3.02
C 0.52 0.69 0.87
C -1.84 -1.96 -1.41
N 1.00 2.96 -3.37
H -1.91 -3.22 1.77
H 0.73 1.95 2.65
H -0.64 -0.83 2.80
H 1.39 3.79 -1.52
C -2.46 -0.92 -0.86
C 0.81 -0.75 0.45
Cl 0.27 -4.57 1.59
H 0.03 3.23 -3.38
C 1.25 1.73 0.01
N -1.90 -2.33 2.24
C -1.48 2.79 0.72
C 0.35 -1.88 1.19
H -1.02 3.15 -0.20
H -0.06 -2.43 3.20
H 2.55 2.55 -2.06
H 2.17 1.02 2.23

Rotational constants (GHz): 0.346, 0.176, 0.172

C[P@@](C/C=C\Cl)[C@@](C)(COCN)c1cccc(Cl)c1CN, C15H23Cl2N2OP:

44
C15H23Cl2N2OP
H -3.48 1.54 0.31
H -1.51 0.34 -1.45
H 2.21 -1.01 1.35
H 0.13 0.39 -2.18
N 2.32 -0.78 -4.34
H -0.94 -2.37 2.42
H 2.40 0.21 -4.17
C 1.15 -1.35 -3.75
C 0.28 -3.16 0.13
C -1.86 1.21 -0.91
C -0.79 1.73 0.05
H -0.85 0.65 2.89
H 1.87 0.49 -1.90
C 1.25 1.63 1.36
C -0.53 -1.41 2.10
C 0.95 2.84 1.97
N -3.13 0.82 -0.31
H -3.19 0.45 3.41
C -1.34 -0.30 2.69
H 1.14 -3.25 0.79
H -2.99 -0.02 0.24
H -0.45 4.48 2.06
P -0.55 -1.52 0.24
H 1.06 -2.38 -4.06
C 2.19 -0.78 0.29
H -0.46 -3.91 0.40
C 0.98 -0.13 -1.73
H -2.05 1.99 -1.64
H 0.28 -0.79 -4.09
C -1.03 2.96 0.67
Cl -3.59 -1.78 2.69
H 0.50 -1.35 2.46
C 0.82 -0.29 -0.21
H 2.96 -0.03 0.09
H 2.16 1.13 1.65
H 1.63 3.25 2.72
H 2.46 -1.68 -0.26
C -2.64 -0.37 2.98
C -0.19 3.53 1.62
O 1.13 -1.40 -2.32
H 3.16 -1.24 -4.03
C 0.41 1.06 0.40
H 0.60 -3.33 -0.90
Cl -2.45 3.89 0.25

Rotational constants (GHz): 0.265, 0.200, 0.151